Acidities, calculated (isolated molecules, 298.15 K, ±0.5 kcal/mol):

CC(C)(C)CCCCS:

| ion formed | atom | deprotonation enthalpy (kcal/mol) |
| --- | --- | --- |
| CC(C)(C)CCCC[S-] | S | 352.5 |

CC(C)(C)CCCCS(C)(=O)=O:

| ion formed | atom | deprotonation enthalpy (kcal/mol) |
| --- | --- | --- |
| [CH2-]S(=O)(=O)CCCCC(C)(C)C | C | 366.6 |
| CC(C)(C)CCC[CH-]S(C)(=O)=O | C | 367.0 |

CC(C)CCCCC#N:

| ion formed | atom | deprotonation enthalpy (kcal/mol) |
| --- | --- | --- |
| CC(C)CCC[CH-]C#N | C | 372.7 |